Relaxed molecules: calculated positions (Å); atoms in the order of the SMILES, hydrogens last

atom	x (Å)	y (Å)	z (Å)
C1	-2.971	-0.810	-0.082
C2	-1.616	-0.439	0.444
O3	-1.184	-0.879	1.490
C4	-0.811	0.556	-0.373
C5	0.641	0.148	-0.628
C6	1.516	-0.087	0.614
C7	1.411	1.034	1.649
C8	1.646	2.351	1.057
N9	1.812	3.372	0.540
C10	0.668	-1.087	-1.495
O11	-0.299	-1.726	-1.825
O12	1.917	-1.417	-1.870
H13	-3.483	-1.457	0.623
H14	-3.558	0.092	-0.261
H15	-2.844	-1.315	-1.040
H16	-0.828	1.507	0.165
H17	-1.300	0.725	-1.330
H18	1.110	0.948	-1.209
H19	1.223	-1.012	1.108
H20	2.549	-0.188	0.286
H21	0.423	1.025	2.109
H22	2.141	0.874	2.441
H23	1.840	-2.216	-2.408

Bonds of each atom but hydrogen, with their lengths:
C1: C2 1.500, H13 1.085, H14 1.091, H15 1.090
C2: C1 1.500, O3 1.214, C4 1.518
O3: C2 1.214
C4: C2 1.518, C5 1.530, H16 1.093, H17 1.088
C5: C4 1.530, C6 1.537, C10 1.509, H18 1.094
C6: C5 1.537, C7 1.529, H19 1.089, H20 1.089
C7: C6 1.529, C8 1.463, H21 1.090, H22 1.089
C8: C7 1.463, N9 1.156
N9: C8 1.156
C10: C5 1.509, O11 1.205, O12 1.345
O11: C10 1.205
O12: C10 1.345, H23 0.966

Double bonds: C2=O3, C10=O11
Triple bond: C8#N9

SMILES: CC(=O)C[C@@H](CCC#N)C(=O)O

atom	x (Å)	y (Å)	z (Å)
C1	3.665	3.078	0.868
C2	2.961	2.107	0.751
C3	2.089	0.953	0.561
C4	1.225	1.139	-0.677
O5	0.454	-0.047	-0.936
C6	-0.672	-0.177	-0.223
O7	-1.056	0.622	0.593
C8	-1.388	-1.452	-0.581
C9	-2.690	-1.581	0.202
C10	-3.377	-2.829	-0.129
N11	-3.897	-3.823	-0.408
H12	4.290	3.928	0.987
H13	2.689	0.050	0.448
H14	1.447	0.826	1.433
H15	1.839	1.273	-1.562
H16	0.556	1.988	-0.557
H17	-0.722	-2.289	-0.376
H18	-1.571	-1.458	-1.655
H19	-2.492	-1.560	1.272
H20	-3.350	-0.745	-0.014

Bonds of each atom but hydrogen, with their lengths:
C1: C2 1.205, H12 1.062
C2: C1 1.205, C3 1.459
C3: C2 1.459, C4 1.521, H13 1.090, H14 1.090
C4: C3 1.521, O5 1.438, H15 1.085, H16 1.088
O5: C4 1.438, C6 1.339
C6: O5 1.339, O7 1.205, C8 1.505
O7: C6 1.205
C8: C6 1.505, C9 1.525, H17 1.089, H18 1.089
C9: C8 1.525, C10 1.463, H19 1.088, H20 1.087
C10: C9 1.463, N11 1.156
N11: C10 1.156

Double bond: C6=O7
Triple bonds: C1#C2, C10#N11

SMILES: C#CCCOC(=O)CCC#N